Conformers of C=C[C@@H](OC(=O)CC(C)=O)[S@](C)=O, calculated (gas phase, atoms numbered as in the SMILES, hydrogens last, ±0.4 kJ/mol):

conformer	shape	ΔE (kJ/mol)
1	C1-C2-C3-O4 0°; C2-C3-O4-C5 -146°; C3-O4-C5-O6 19°; O4-C5-C7-C8 73°; C5-C7-C8-C9 80°	0.0
2	C1-C2-C3-O4 151°; C2-C3-O4-C5 -150°; C3-O4-C5-O6 19°; O4-C5-C7-C8 74°; C5-C7-C8-C9 80°	1.2
3	C1-C2-C3-O4 144°; C2-C3-O4-C5 -129°; C3-O4-C5-O6 -2°; O4-C5-C7-C8 83°; C5-C7-C8-C9 -178°	10.2
4	C1-C2-C3-O4 127°; C2-C3-O4-C5 -160°; C3-O4-C5-O6 1°; O4-C5-C7-C8 176°; C5-C7-C8-C9 -69°	12.5
5	C1-C2-C3-O4 2°; C2-C3-O4-C5 -128°; C3-O4-C5-O6 -2°; O4-C5-C7-C8 161°; C5-C7-C8-C9 80°	15.2